**Computed geometry (isolated molecules, Å, at the energy minimum)**

CCOC(=O)NCSC, C5H11NO2S

Rotational constants (GHz): 2.679, 0.717, 0.643

20
C5H11NO2S
O -0.71 -1.29 0.18
H -0.25 0.37 3.41
H 2.41 -1.98 -1.70
S 1.55 -0.11 -2.83
H -2.36 1.42 2.57
C 0.33 -0.77 0.50
H 2.24 -0.25 0.09
H -0.94 2.19 1.84
O 0.52 -0.04 1.61
C -0.05 0.65 -2.53
C 1.51 -1.38 -1.54
H -0.85 -0.08 -2.61
H -0.08 1.12 -1.54
H -1.20 -0.80 2.46
H -1.90 1.01 0.91
H -0.18 1.42 -3.28
C -0.65 0.14 2.43
H 0.63 -2.01 -1.66
N 1.50 -0.87 -0.20
C -1.51 1.26 1.90

N#CCC(=O)C(=O)c1ccncc1, C9H6N2O2

Rotational constants (GHz): 1.591, 0.480, 0.463

19
C9H6N2O2
N 2.25 -2.45 1.02
C 0.75 -0.20 0.30
H -2.67 1.91 -2.14
C 1.66 -0.14 1.35
N -3.74 0.76 0.61
C 0.61 -1.41 -0.39
C -0.90 1.07 -1.29
H 3.09 -1.27 2.48
H 1.29 -3.44 -0.49
O -0.53 0.60 -2.33
H 1.78 0.77 1.91
H -0.07 -1.51 -1.22
C 2.38 -1.28 1.67
O -0.04 2.00 0.69
C -0.05 1.01 -0.01
C 1.38 -2.49 0.02
C -3.07 1.29 -0.17
C -2.18 1.89 -1.16
H -1.93 2.90 -0.84

CSc1ccc(OC(F)(F)F)c(CCOB(O)O)n1, C9H11BF3NO4S

Rotational constants (GHz): 0.515, 0.229, 0.175

30
C9H11BF3NO4S
H 0.22 -3.74 1.02
C 0.48 0.00 -1.57
C -1.20 2.10 1.71
H 2.88 2.90 0.78
F -2.85 -2.75 -0.36
N 0.51 1.78 0.06
C -0.16 0.72 -0.42
C -2.62 -1.67 0.35
C -1.35 0.31 0.16
H -2.83 0.72 1.67
C -1.89 1.01 1.23
H -1.57 2.67 2.55
H 0.89 0.76 -2.25
H 0.36 -4.16 -2.29
H 2.34 -0.29 -0.53
O 1.15 -1.90 -0.22
F -3.80 -1.21 0.79
H 2.95 4.66 1.02
S 0.89 3.83 1.74
C 1.63 -0.88 -1.09
B 0.69 -3.07 -0.73
H -0.24 -0.60 -2.11
H 2.13 -1.33 -1.95
O 0.20 -4.03 0.11
C 2.34 3.83 0.68
F -1.92 -2.01 1.43
C 0.01 2.45 1.10
O 0.71 -3.30 -2.08
O -1.98 -0.79 -0.43
H 2.05 3.97 -0.36

C#CCC(=C)/C=C/CC#N, C9H9N

Rotational constants (GHz): 4.213, 0.529, 0.473

19
C9H9N
C -0.25 1.37 0.76
H -1.74 -1.93 -0.86
C -0.66 -1.86 -0.93
C -0.02 -0.80 -0.42
H -0.72 2.59 2.46
H -0.13 -2.67 -1.41
C 2.18 -1.74 -1.15
C 2.77 -2.64 -1.70
C -0.78 0.27 0.22
N -3.62 2.01 1.41
C -1.04 2.46 1.42
H 0.82 1.54 0.75
H -1.85 0.13 0.25
H -0.86 3.42 0.92
C -2.48 2.22 1.42
C 1.48 -0.65 -0.49
H 1.72 0.29 -1.00
H 3.28 -3.44 -2.18
H 1.87 -0.54 0.53

C#CCC(=C)/C=C\CC#N, C9H9N

Rotational constants (GHz): 3.169, 0.606, 0.541

19
C9H9N
C -2.59 -0.75 2.94
C 2.09 0.94 -0.88
H 1.71 1.09 0.13
H -0.63 1.67 -0.50
C 0.28 -0.81 -1.10
C -0.93 0.90 0.20
C -1.88 -1.09 2.03
C 1.42 -0.25 -1.52
C -0.56 -0.37 0.02
H -3.22 -0.45 3.74
H 3.16 0.78 -0.82
C -1.01 -1.50 0.93
C 1.85 2.17 -1.64
H -0.13 -2.00 1.34
H 1.93 -0.67 -2.37
H -1.56 1.18 1.03
H -1.53 -2.25 0.33
H -0.05 -1.71 -1.61
N 1.65 3.13 -2.25

OCc1ncccc1-c1ccc(F)cc1, C12H10FNO

Rotational constants (GHz): 1.236, 0.345, 0.289

25
C12H10FNO
C -2.12 -0.04 0.92
H 0.33 -1.45 1.63
H -2.83 -1.15 -3.34
H 2.05 -0.81 3.31
H 3.30 2.42 0.83
H 1.26 -0.41 -2.32
C 0.22 -0.48 -2.06
C 2.64 1.58 0.99
H -1.87 -0.87 1.59
O -3.51 0.14 0.87
N -2.46 -0.65 -1.38
C 1.68 1.22 0.05
C -2.06 -0.89 -2.63
C -1.55 -0.33 -0.46
H -0.45 -1.01 -4.04
C 2.74 0.84 2.15
C 0.83 0.14 0.27
C -0.18 -0.23 -0.75
C 1.93 -0.25 2.40
H -1.65 0.86 1.32
C -0.73 -0.81 -3.02
C 0.97 -0.59 1.46
H 1.57 1.80 -0.86
F 3.67 1.18 3.05
H -3.78 -0.20 0.01